Computed conformers (gas phase, atoms numbered as in the SMILES, hydrogens last, ±0.1 kcal/mol):

COC(=O)[C@H]1CC[C@H]1[N+](=O)[O-]:

{"conformer": "1", "shape": "C1-O2-C3-O4 -3°; O2-C3-C5-C6 133°; C7-C8-N9-O10 -37°", "delta_e_kcal_per_mol": 0.00}
{"conformer": "2", "shape": "C1-O2-C3-O4 -4°; O2-C3-C5-C6 -153°; C7-C8-N9-O10 -120°", "delta_e_kcal_per_mol": 0.31}
{"conformer": "3", "shape": "C1-O2-C3-O4 4°; O2-C3-C5-C6 -57°; C7-C8-N9-O10 -30°", "delta_e_kcal_per_mol": 0.54}
{"conformer": "4", "shape": "C1-O2-C3-O4 -5°; O2-C3-C5-C6 164°; C7-C8-N9-O10 -3°", "delta_e_kcal_per_mol": 1.47}
{"conformer": "5", "shape": "C1-O2-C3-O4 5°; O2-C3-C5-C6 -8°; C7-C8-N9-O10 -143°", "delta_e_kcal_per_mol": 1.90}

COC(=O)[C@H]1CC[C@@H]1[N+](=O)[O-]:

{"conformer": "1", "shape": "C1-O2-C3-O4 0°; O2-C3-C5-C6 103°; C7-C8-N9-O10 40°", "delta_e_kcal_per_mol": 0.00}
{"conformer": "2", "shape": "C1-O2-C3-O4 0°; O2-C3-C5-C6 125°; C7-C8-N9-O10 130°", "delta_e_kcal_per_mol": 0.63}
{"conformer": "3", "shape": "C1-O2-C3-O4 1°; O2-C3-C5-C6 -79°; C7-C8-N9-O10 42°", "delta_e_kcal_per_mol": 1.33}
{"conformer": "4", "shape": "C1-O2-C3-O4 1°; O2-C3-C5-C6 87°; C7-C8-N9-O10 -155°", "delta_e_kcal_per_mol": 2.11}

CN(CCN)C(=O)C[N+](=O)[O-]:

{"conformer": "1", "shape": "C1-N2-C3-C4 85°; N2-C3-C4-N5 61°; C3-C4-N5-H19 167°; C1-N2-C6-O7 -4°; N2-C6-C8-N9 -91°", "delta_e_kcal_per_mol": 0.00}
{"conformer": "2", "shape": "C1-N2-C3-C4 -62°; N2-C3-C4-N5 -46°; C3-C4-N5-H19 -176°; C1-N2-C6-O7 165°; N2-C6-C8-N9 -176°", "delta_e_kcal_per_mol": 0.69}
{"conformer": "3", "shape": "C1-N2-C3-C4 -61°; N2-C3-C4-N5 -57°; C3-C4-N5-H19 -81°; C1-N2-C6-O7 -5°; N2-C6-C8-N9 -83°", "delta_e_kcal_per_mol": 0.88}
{"conformer": "4", "shape": "C1-N2-C3-C4 -91°; N2-C3-C4-N5 62°; C3-C4-N5-H19 -166°; C1-N2-C6-O7 173°; N2-C6-C8-N9 178°", "delta_e_kcal_per_mol": 1.31}
{"conformer": "5", "shape": "C1-N2-C3-C4 -83°; N2-C3-C4-N5 -60°; C3-C4-N5-H19 64°; C1-N2-C6-O7 -178°; N2-C6-C8-N9 180°", "delta_e_kcal_per_mol": 2.13}

CS(=O)(=O)c1cc(C#N)oc1-c1ccccc1:

{"conformer": "1", "shape": "C1-S2-C5-C6 118°; O10-C11-C12-C13 -28°", "delta_e_kcal_per_mol": 0.00}
{"conformer": "2", "shape": "C1-S2-C5-C6 22°; O10-C11-C12-C13 149°", "delta_e_kcal_per_mol": 3.34}